## Dissociation curves (calculated, isolated molecules, molecules kept rigid in the shapes that they have in contact, zero with the same shapes far apart, from a machine-learned potential, ±0.4 kJ/mol)

### CO/C=C/[SiH3] and hydrogen cyanide, C#N, O···H

distance (Å): interaction energy (kJ/mol)
1.65: -5
1.85: -16
2.05: -18
2.25: -17
2.45: -14
2.75: -11
3.05: -8
3.55: -5
4.05: -3
5.05: -1
6.05: -1
8.05: 0

### CC(C)C1C=C1 and ethylene oxide, C1CO1, C···C

3.08: -6
3.28: -13
3.48: -15
3.68: -14
3.88: -12
4.18: -9
4.48: -7
4.98: -4
5.48: -3
6.48: -1
7.48: -1
9.48: 0

### CSCC#N and methyl formate, COC=O, S···C

3.25: -10
3.45: -19
3.65: -21
3.85: -19
4.05: -17
4.35: -13
4.65: -10
5.15: -6
5.65: -4
6.65: -2
7.65: -1
9.65: 0

### F[C@@H]1CCN1 and methyl formate, COC=O, N···C

2.91: -8
3.11: -16
3.31: -18
3.51: -17
3.71: -15
4.01: -12
4.31: -9
4.81: -5
5.31: -3
6.31: -1
7.31: -1
9.31: 0